# Calculated isomers (isolated molecules, 298.15 K, ±0.3 kcal/mol)

## C12H21NO

isomer: ΔH relative to the lowest isomer listed (kcal/mol)
CC(=O)[C@@H]1CCN[C@H]2CCCCC[C@@H]21: 1.1
CC(=O)[C@@H]1CCN[C@@H]2CCCCC[C@@H]21: 0.0
CC(=O)[C@@H]1CCN[C@@H]2CCCCC[C@H]21: 0.5
CC(=O)[C@@H]1CCN[C@H]2CCCCC[C@H]21: 0.7

## C4H11BN2O2

CN(C)/C=N/CB(O)O: 25.8
C/N=C(\CN)CB(O)O: 22.2
CN(C)[C@@H]1C[N@@]1B(O)O: 33.2
CN(/C=C\N)CB(O)O: 33.3
CN(C)[N@@]1C[C@H]1B(O)O: 61.5
CN(C)[C@@H]1N[C@@H]1B(O)O: 43.7
OB(O)N1CCCNC1: 0.0

## C9H13NO2S

CN(/C=C\c1ccco1)C[S@@](C)=O: 4.4
CN(/C=C/c1ccco1)C[S@@](C)=O: 0.0

## C8H15BrO

CC(C)(C)C[C@@H](Br)[C@@H]1CO1: 30.7
CC(C)(C)[C@@H]1C[C@@H](Br)CO1: 9.4
CC(C)(C)[C@@H](Br)C[C@H]1CO1: 29.6
CC(C)(C)[C@@H]1CO[C@@H](Br)C1: 7.8
CC(=O)CC[C@@H](Br)C(C)C: 0.0
CC(C)[C@@H]1CCC[C@@H](Br)O1: 3.7